Calculated electron affinities of radicals (isolated molecules, 298.15 K, ±0.5 kcal/mol):

radical,anion,electron affinity (kcal/mol)
[NH]c1cnco1,[NH-]c1cnco1,36.1
N#C[CH]c1cnco1,N#C[CH-]c1cnco1,48.0
[O]CCc1cnco1,[O-]CCc1cnco1,51.7
[O]Cc1cnco1,[O-]Cc1cnco1,54.8
[NH]C(=O)c1cnco1,[NH-]C(=O)c1cnco1,75.8
[O]B(O)c1cnco1,[O-]B(O)c1cnco1,82.7